Computed acidities (isolated molecules, 298.15 K, ±2 kJ/mol):

OC1CCN(S)C1

{"ion_formed": "OC1CCN([S-])C1", "atom": "S", "deprotonation_enthalpy_kj_per_mol": 1457.9}
{"ion_formed": "[O-]C1CCN(S)C1", "atom": "O", "deprotonation_enthalpy_kj_per_mol": 1541.5}

OC1CCN(c2ccccc2)C1

{"ion_formed": "[O-]C1CCN(c2ccccc2)C1", "atom": "O", "deprotonation_enthalpy_kj_per_mol": 1527.7}

OC1CCNC1

{"ion_formed": "[O-]C1CCNC1", "atom": "O", "deprotonation_enthalpy_kj_per_mol": 1555.2}
{"ion_formed": "OC1CC[N-]C1", "atom": "N", "deprotonation_enthalpy_kj_per_mol": 1603.0}

OCC1CCN(Br)C1

{"ion_formed": "[O-]CC1CCN(Br)C1", "atom": "O", "deprotonation_enthalpy_kj_per_mol": 1534.8}

OCC1CCN(C(F)(F)F)C1

{"ion_formed": "[O-]CC1CCN(C(F)(F)F)C1", "atom": "O", "deprotonation_enthalpy_kj_per_mol": 1530.5}

OCC1CCN(Cc2ccccc2)C1

{"ion_formed": "[O-]CC1CCN(Cc2ccccc2)C1", "atom": "O", "deprotonation_enthalpy_kj_per_mol": 1560.2}

OCC1CCN(c2ccccc2)C1

{"ion_formed": "[O-]CC1CCN(c2ccccc2)C1", "atom": "O", "deprotonation_enthalpy_kj_per_mol": 1536.2}

OCC1CCNC1

{"ion_formed": "[O-]CC1CCNC1", "atom": "O", "deprotonation_enthalpy_kj_per_mol": 1569.4}
{"ion_formed": "OCC1CC[N-]C1", "atom": "N", "deprotonation_enthalpy_kj_per_mol": 1578.7}

OCN1CCC(C2CC2)C1

{"ion_formed": "[O-]CN1CCC(C2CC2)C1", "atom": "O", "deprotonation_enthalpy_kj_per_mol": 1550.2}

OCN1CCC(Cc2ccccc2)C1

{"ion_formed": "[O-]CN1CCC(Cc2ccccc2)C1", "atom": "O", "deprotonation_enthalpy_kj_per_mol": 1545.4}

OCN1CCC(O)C1

{"ion_formed": "[O-]CN1CCC(O)C1", "atom": "O", "deprotonation_enthalpy_kj_per_mol": 1482.7}
{"ion_formed": "[O-]C1CCN(CO)C1", "atom": "O", "deprotonation_enthalpy_kj_per_mol": 1485.3}

OCN1CCC(c2ccccc2)C1

{"ion_formed": "[O-]CN1CCC(c2ccccc2)C1", "atom": "O", "deprotonation_enthalpy_kj_per_mol": 1536.7}